## Calculated bond dissociation enthalpies (isolated molecules, 298.15 K, some bonds left out, machine-learned potential, ±0.6 kcal/mol)

### CC(C)(C)C(N)C1CO1

bond	radicals formed	bond dissociation enthalpy (kcal/mol)
C-C	[CH3] + C[C](C)C(N)C1CO1	86.8
C-C	C[C](C)C + N[CH]C1CO1	75.8
C-N	CC(C)(C)[CH]C1CO1 + [NH2]	84.7
C-C	CC(C)(C)[CH]N + [CH]1CO1	89.5
C-H	[CH2]C(C)(C)C(N)C1CO1 + [H]	101.7
C-H	CC(C)(C)[C](N)C1CO1 + [H]	89.3
N-H	CC(C)(C)C([NH])C1CO1 + [H]	100.2
C-H	CC(C)(C)C(N)[C]1CO1 + [H]	102.4
C-H	CC(C)(C)C(N)C1[CH]O1 + [H]	103.8

### CC(C)(C)C(N)c1ncnc(Cl)c1Nc1ccns1

bond	radicals formed	bond dissociation enthalpy (kcal/mol)
C-C	[CH3] + C[C](C)C(N)c1ncnc(Cl)c1Nc1ccns1	85.0
C-C	C[C](C)C + N[CH]c1ncnc(Cl)c1Nc1ccns1	61.9
C-N	CC(C)(C)[CH]c1ncnc(Cl)c1Nc1ccns1 + [NH2]	76.4
C-C	CC(C)(C)[CH]N + Clc1ncn[c]c1Nc1ccns1	90.7
C-Cl	CC(C)(C)C(N)c1ncn[c]c1Nc1ccns1 + [Cl]	87.4
C-N	CC(C)(C)C(N)c1[c]c(Cl)ncn1 + [NH]c1ccns1	87.7
C-N	CC(C)(C)C(N)c1ncnc(Cl)c1[NH] + [c]1ccns1	90.9
C-H	[CH2]C(C)(C)C(N)c1ncnc(Cl)c1Nc1ccns1 + [H]	101.8
C-H	CC(C)(C)[C](N)c1ncnc(Cl)c1Nc1ccns1 + [H]	86.4
N-H	CC(C)(C)C([NH])c1ncnc(Cl)c1Nc1ccns1 + [H]	100.5
C-H	CC(C)(C)C(N)c1n[c]nc(Cl)c1Nc1ccns1 + [H]	110.0
N-H	CC(C)(C)C(N)c1ncnc(Cl)c1[N]c1ccns1 + [H]	84.5
C-H	CC(C)(C)C(N)c1ncnc(Cl)c1Nc1[c]cns1 + [H]	116.8
C-H	CC(C)(C)C(N)c1ncnc(Cl)c1Nc1c[c]ns1 + [H]	109.8

### CC(C)(C)C(O)(Br)c1ncsc1Cl

bond	radicals formed	bond dissociation enthalpy (kcal/mol)
C-C	C[C](C)C + O[C](Br)c1ncsc1Cl	73.3
C-O	CC(C)(C)[C](Br)c1ncsc1Cl + [OH]	89.5
C-Br	CC(C)(C)[C](O)c1ncsc1Cl + [Br]	56.0
C-C	CC(C)(C)[C](O)Br + Clc1[c]ncs1	99.1
C-Cl	CC(C)(C)C(O)(Br)c1[c]scn1 + [Cl]	93.7
C-H	[CH2]C(C)(C)C(O)(Br)c1ncsc1Cl + [H]	101.3
C-H	CC(C)(C)C(O)(Br)c1n[c]sc1Cl + [H]	111.6

### CC(C)(C)C(OC=CC=NO)c1nc(Br)ns1

bond	radicals formed	bond dissociation enthalpy (kcal/mol)
C-C	[CH3] + C[C](C)C(OC=CC=NO)c1nc(Br)ns1	88.7
C-C	C[C](C)C + ON=CC=CO[CH]c1nc(Br)ns1	74.7
C-O	CC(C)(C)[CH]c1nc(Br)ns1 + [O]C=CC=NO	47.1
C-O	CC(C)(C)C([O])c1nc(Br)ns1 + [CH]=CC=NO	102.3
C-C	[CH]=COC(c1nc(Br)ns1)C(C)(C)C + [CH]=NO	113.1
N-O	CC(C)(C)C(OC=CC=[N])c1nc(Br)ns1 + [OH]	63.5
C-C	CC(C)(C)[CH]OC=CC=NO + Brc1n[c]sn1	103.8
C-Br	CC(C)(C)C(OC=CC=NO)c1n[c]ns1 + [Br]	80.7
C-H	[CH2]C(C)(C)C(OC=CC=NO)c1nc(Br)ns1 + [H]	102.9
C-H	CC(C)(C)[C](OC=CC=NO)c1nc(Br)ns1 + [H]	89.3
C-H	CC(C)(C)C(O[C]=CC=NO)c1nc(Br)ns1 + [H]	110.6
C-H	CC(C)(C)C(OC=[C]C=NO)c1nc(Br)ns1 + [H]	103.7
C-H	CC(C)(C)C(OC=C[C]=NO)c1nc(Br)ns1 + [H]	105.1
O-H	CC(C)(C)C(OC=CC=N[O])c1nc(Br)ns1 + [H]	85.0

### CC(C)(C)C(Oc1ccc[nH]1)C(O)Cc1ncc(C(=O)O)[nH]1

bond	radicals formed	bond dissociation enthalpy (kcal/mol)
C-C	[CH3] + C[C](C)C(Oc1ccc[nH]1)C(O)Cc1ncc(C(=O)O)[nH]1	81.4
C-C	C[C](C)C + O=C(O)c1cnc(CC(O)[CH]Oc2ccc[nH]2)[nH]1	81.4
C-O	CC(C)(C)[CH]C(O)Cc1ncc(C(=O)O)[nH]1 + [O]c1ccc[nH]1	49.6
C-O	CC(C)(C)C([O])C(O)Cc1ncc(C(=O)O)[nH]1 + [c]1ccc[nH]1	106.1
C-C	CC(C)(C)[CH]Oc1ccc[nH]1 + O=C(O)c1cnc(C[CH]O)[nH]1	83.0
C-O	CC(C)(C)C([CH]Cc1ncc(C(=O)O)[nH]1)Oc1ccc[nH]1 + [OH]	94.7
C-C	CC(C)(C)C([CH]O)Oc1ccc[nH]1 + [CH2]c1ncc(C(=O)O)[nH]1	76.5
C-C	[CH2]C(O)C(Oc1ccc[nH]1)C(C)(C)C + O=C(O)c1cn[c][nH]1	114.4
C-C	CC(C)(C)C(Oc1ccc[nH]1)C(O)Cc1nc[c][nH]1 + O=[C]O	116.6
C-O	CC(C)(C)C(Oc1ccc[nH]1)C(O)Cc1ncc([C]=O)[nH]1 + [OH]	109.9
C-H	[CH2]C(C)(C)C(Oc1ccc[nH]1)C(O)Cc1ncc(C(=O)O)[nH]1 + [H]	100.7
C-H	CC(C)(C)[C](Oc1ccc[nH]1)C(O)Cc1ncc(C(=O)O)[nH]1 + [H]	96.8
C-H	CC(C)(C)C(Oc1[c]cc[nH]1)C(O)Cc1ncc(C(=O)O)[nH]1 + [H]	119.8
C-H	CC(C)(C)C(Oc1c[c]c[nH]1)C(O)Cc1ncc(C(=O)O)[nH]1 + [H]	118.9
C-H	CC(C)(C)C(Oc1cc[c][nH]1)C(O)Cc1ncc(C(=O)O)[nH]1 + [H]	118.2
N-H	CC(C)(C)C(OC1=CC=C[N]1)C(O)Cc1ncc(C(=O)O)[nH]1 + [H]	85.9
C-H	CC(C)(C)C(Oc1ccc[nH]1)[C](O)Cc1ncc(C(=O)O)[nH]1 + [H]	91.2
O-H	CC(C)(C)C(Oc1ccc[nH]1)C([O])Cc1ncc(C(=O)O)[nH]1 + [H]	104.7
C-H	CC(C)(C)C(Oc1ccc[nH]1)C(O)[CH]c1ncc(C(=O)O)[nH]1 + [H]	90.6
C-H	CC(C)(C)C(Oc1ccc[nH]1)C(O)Cc1n[c]c(C(=O)O)[nH]1 + [H]	118.8
O-H	CC(C)(C)C(Oc1ccc[nH]1)C(O)Cc1ncc(C([O])=O)[nH]1 + [H]	109.1
N-H	CC(C)(C)C(Oc1ccc[nH]1)C(O)CC1=NC=C(C(=O)O)[N]1 + [H]	99.4

### CC(C)(C)C(Oc1ccccc1)c1cnc[nH]1

bond	radicals formed	bond dissociation enthalpy (kcal/mol)
C-C	[CH3] + C[C](C)C(Oc1ccccc1)c1cnc[nH]1	88.0
C-C	C[C](C)C + [CH](Oc1ccccc1)c1cnc[nH]1	74.9
C-O	CC(C)(C)[CH]c1cnc[nH]1 + [O]c1ccccc1	58.6
C-O	CC(C)(C)C([O])c1cnc[nH]1 + [c]1ccccc1	102.6
C-C	CC(C)(C)[CH]Oc1ccccc1 + [c]1cnc[nH]1	109.3
C-H	[CH2]C(C)(C)C(Oc1ccccc1)c1cnc[nH]1 + [H]	102.4
C-H	CC(C)(C)[C](Oc1ccccc1)c1cnc[nH]1 + [H]	88.3
C-H	CC(C)(C)C(Oc1[c]cccc1)c1cnc[nH]1 + [H]	112.6
C-H	CC(C)(C)C(Oc1c[c]ccc1)c1cnc[nH]1 + [H]	112.6
C-H	CC(C)(C)C(Oc1cc[c]cc1)c1cnc[nH]1 + [H]	113.7
C-H	CC(C)(C)C(Oc1ccccc1)c1[c]nc[nH]1 + [H]	117.2
C-H	CC(C)(C)C(Oc1ccccc1)c1cn[c][nH]1 + [H]	116.9
N-H	CC(C)(C)C(Oc1ccccc1)C1=CN=C[N]1 + [H]	94.1

### CC(C)(C)C(Sc1ncns1)c1cccc2oc3ccccc3c12

bond	radicals formed	bond dissociation enthalpy (kcal/mol)
C-C	[CH3] + C[C](C)C(Sc1ncns1)c1cccc2oc3ccccc3c12	85.3
C-C	C[C](C)C + [CH](Sc1ncns1)c1cccc2oc3ccccc3c12	70.6
C-S	CC(C)(C)[CH]c1cccc2oc3ccccc3c12 + [S]c1ncns1	62.4
C-S	CC(C)(C)C([S])c1cccc2oc3ccccc3c12 + [c]1ncns1	90.8
C-C	CC(C)(C)[CH]Sc1ncns1 + [c]1cccc2oc3ccccc3c12	98.2
C-H	[CH2]C(C)(C)C(Sc1ncns1)c1cccc2oc3ccccc3c12 + [H]	101.7
C-H	CC(C)(C)[C](Sc1ncns1)c1cccc2oc3ccccc3c12 + [H]	91.5
C-H	CC(C)(C)C(Sc1n[c]ns1)c1cccc2oc3ccccc3c12 + [H]	113.0
C-H	CC(C)(C)C(Sc1ncns1)c1[c]ccc2oc3ccccc3c12 + [H]	112.6
C-H	CC(C)(C)C(Sc1ncns1)c1c[c]cc2oc3ccccc3c12 + [H]	113.1
C-H	CC(C)(C)C(Sc1ncns1)c1cc[c]c2oc3ccccc3c12 + [H]	115.4
C-H	CC(C)(C)C(Sc1ncns1)c1cccc2oc3[c]cccc3c12 + [H]	115.1
C-H	CC(C)(C)C(Sc1ncns1)c1cccc2oc3c[c]ccc3c12 + [H]	113.1
C-H	CC(C)(C)C(Sc1ncns1)c1cccc2oc3cc[c]cc3c12 + [H]	113.3
C-H	CC(C)(C)C(Sc1ncns1)c1cccc2oc3ccc[c]c3c12 + [H]	112.0

### CC(C)(C)C(c1c[nH]cn1)S(N)(=O)=O

bond	radicals formed	bond dissociation enthalpy (kcal/mol)
C-C	[CH3] + C[C](C)C(c1c[nH]cn1)S(N)(=O)=O	82.7
C-C	C[C](C)C + NS(=O)(=O)[CH]c1c[nH]cn1	74.9
C-C	CC(C)(C)[CH]S(N)(=O)=O + [c]1c[nH]cn1	108.3
C-S	CC(C)(C)[CH]c1c[nH]cn1 + N[S](=O)=O	63.6
N-S	CC(C)(C)C(c1c[nH]cn1)[S](=O)=O + [NH2]	76.3
C-H	[CH2]C(C)(C)C(c1c[nH]cn1)S(N)(=O)=O + [H]	102.6
C-H	CC(C)(C)[C](c1c[nH]cn1)S(N)(=O)=O + [H]	94.3
C-H	CC(C)(C)C(c1[c][nH]cn1)S(N)(=O)=O + [H]	121.6
N-H	CC(C)(C)C(C1=C[N]C=N1)S(N)(=O)=O + [H]	96.3
C-H	CC(C)(C)C(c1c[nH][c]n1)S(N)(=O)=O + [H]	117.3
N-H	CC(C)(C)C(c1c[nH]cn1)S([NH])(=O)=O + [H]	105.9